Bonds broken and formed, calculated (gas phase, 298.15 K, bond dissociation enthalpies in kJ/mol, machine-learned potential, ±2 kJ/mol)

COC=CC=NC1CC1 + ClCl → COC=CC=NCl + ClC1CC1: ΔH -12 kJ/mol
  broken: N-C in COC=CC=NC1CC1 366, Cl-Cl in ClCl 242
  formed: N-Cl in COC=CC=NCl 236, C-Cl in ClC1CC1 384